Vibrations (calculated, gas phase, harmonic)

**O=C(Oc1cc(S(=O)(=O)N[C@@]23CCCC[C@H]2CCC3)c[nH]1)C1CC1, C17H24N2O4S**

Harmonic vibrations (cm^-1): 16, 28, 29, 44, 63, 87, 88, 103, 125, 133, 156, 190, 193, 203, 238, 250, 277, 284, 298, 325, 338, 352, 358, 405, 410, 424, 441, 461, 477, 487, 528, 566, 590, 609, 627, 660, 665, 678, 683, 731, 750, 753, 782, 792, 797, 807, 821, 842, 844, 858, 880, 891, 915, 922, 924, 944, 955, 956, 974, 1007, 1008, 1020, 1037, 1064, 1075, 1077, 1099, 1106, 1116, 1117, 1127, 1130, 1130, 1135, 1160, 1175, 1181, 1212, 1214, 1216, 1232, 1235, 1242, 1246, 1261, 1292, 1294, 1309, 1320, 1328, 1334, 1345, 1360, 1373, 1379, 1386, 1391, 1409, 1414, 1436, 1444, 1466, 1480, 1487, 1491, 1494, 1499, 1506, 1507, 1509, 1529, 1546, 1618, 1779, 3000, 3014, 3029, 3032, 3033, 3041, 3048, 3067, 3072, 3078, 3088, 3092, 3095, 3115, 3142, 3158, 3160, 3224, 3251, 3264, 3279, 3287, 3575, 3648
Zero-point energy: 253.3 kcal/mol
Entropy at 298.15 K (vibrations below 60 cm^-1 counted as 60): 647.0 J/(mol K)
Rotational constants (GHz): 0.488, 0.110, 0.100

**O=C(Oc1cc([N+](=O)[O-])cc2c1CCCCS2)c1cncs1, C14H12N2O4S2**

Harmonic vibrations (cm^-1): 23, 30, 41, 49, 58, 80, 93, 125, 155, 176, 186, 194, 237, 266, 278, 299, 312, 342, 362, 384, 419, 439, 470, 479, 489, 554, 562, 583, 600, 610, 664, 671, 700, 746, 753, 760, 779, 792, 820, 831, 844, 864, 881, 894, 900, 922, 924, 931, 953, 976, 1017, 1060, 1083, 1103, 1116, 1145, 1153, 1188, 1201, 1228, 1255, 1262, 1265, 1280, 1286, 1328, 1340, 1351, 1372, 1382, 1387, 1403, 1415, 1445, 1462, 1477, 1485, 1496, 1501, 1552, 1586, 1635, 1646, 1796, 3026, 3037, 3044, 3051, 3072, 3093, 3106, 3109, 3230, 3234, 3240, 3241
Zero-point energy: 155.4 kcal/mol
Entropy at 298.15 K (vibrations below 60 cm^-1 counted as 60): 598.8 J/(mol K)
Rotational constants (GHz): 0.337, 0.157, 0.116

**O=C(Oc1cc([N+](=O)[O-])ncn1)c1cc2ccccc2nn1, C13H7N5O4**

Harmonic vibrations (cm^-1): 20, 24, 29, 49, 81, 104, 136, 170, 186, 197, 228, 255, 326, 334, 370, 396, 417, 438, 471, 485, 522, 531, 541, 569, 586, 620, 653, 674, 735, 739, 753, 766, 788, 790, 790, 815, 865, 882, 884, 901, 948, 967, 990, 991, 995, 1008, 1012, 1029, 1072, 1109, 1120, 1154, 1200, 1205, 1246, 1280, 1288, 1289, 1334, 1349, 1378, 1399, 1411, 1429, 1479, 1490, 1526, 1592, 1614, 1616, 1632, 1653, 1666, 1835, 3187, 3197, 3204, 3208, 3210, 3218, 3265
Zero-point energy: 122.8 kcal/mol
Entropy at 298.15 K (vibrations below 60 cm^-1 counted as 60): 549.8 J/(mol K)
Rotational constants (GHz): 0.586, 0.154, 0.134

**O=C(Oc1cc2ocnc2cn1)c1ccccc1, C13H8N2O3**

Harmonic vibrations (cm^-1): 22, 32, 47, 61, 141, 165, 191, 250, 297, 354, 359, 410, 434, 442, 462, 485, 548, 624, 632, 640, 667, 697, 714, 719, 783, 807, 815, 828, 842, 867, 883, 900, 929, 949, 959, 960, 1001, 1015, 1018, 1046, 1084, 1089, 1106, 1137, 1176, 1195, 1201, 1280, 1293, 1305, 1308, 1335, 1344, 1351, 1448, 1485, 1490, 1531, 1567, 1634, 1647, 1652, 1665, 1801, 3186, 3197, 3202, 3206, 3215, 3222, 3239, 3281
Zero-point energy: 118.5 kcal/mol
Entropy at 298.15 K (vibrations below 60 cm^-1 counted as 60): 485.6 J/(mol K)
Rotational constants (GHz): 1.739, 0.174, 0.173